**Computed geometry and vibrations of C=CC[C@H](C)[C@@]12CCC[C@]1(N)CC[C@@H](C)C2, C15H27N (gas phase, Å, at the energy minimum)**

43
C=CC[C@H](C)[C@@]12CCC[C@]1(N)CC[C@@H](C)C2 C15H27N
C -2.40 -0.60 -1.36
H 2.44 -0.56 2.95
H 3.23 -0.19 0.62
H -0.38 4.00 -1.43
H 2.75 -1.13 -1.63
H 2.34 -1.68 0.75
H -0.58 0.26 -2.03
C 0.78 -2.13 -1.67
H -3.10 0.02 -1.93
H -1.06 -2.50 -0.52
H -1.15 -0.80 4.02
H -0.73 0.79 1.53
C -1.14 3.62 -2.10
H -0.72 2.08 -0.07
C -0.16 -0.53 -0.07
H -0.22 0.69 3.92
H -2.23 -1.50 -1.94
H -1.35 4.21 -2.98
C 1.69 -0.88 -1.63
H 2.48 1.54 -0.53
C -1.12 0.18 -1.08
C -0.61 -0.29 1.37
H -1.60 -0.74 1.52
C 1.32 -0.11 -0.34
C 2.23 -0.60 0.80
C -1.50 1.62 -0.66
H -2.40 1.56 -0.03
C -0.16 -0.39 3.83
H 1.04 1.70 -1.26
C -1.78 2.48 -1.85
H -2.90 -0.87 -0.43
H 1.69 0.88 2.27
C 1.73 -0.21 2.19
H 0.16 -2.11 -2.56
H 1.35 -3.06 -1.70
C 0.35 -0.78 2.45
H 0.41 -1.87 2.41
C -0.08 -2.04 -0.40
H 1.51 -0.24 -2.50
H 0.51 -0.76 4.61
H -2.53 2.14 -2.55
H 0.41 -2.56 0.42
N 1.50 1.34 -0.42

Vibrational wavenumbers, cm⁻¹: 55, 71, 105, 110, 119, 128, 176, 234, 244, 246, 249, 272, 283, 293, 329, 338, 354, 377, 392, 409, 432, 458, 492, 511, 522, 570, 612, 648, 670, 714, 774, 801, 827, 840, 874, 892, 895, 921, 935, 936, 946, 957, 962, 978, 1000, 1020, 1022, 1032, 1043, 1064, 1068, 1074, 1078, 1117, 1126, 1129, 1163, 1173, 1190, 1203, 1223, 1225, 1248, 1263, 1274, 1280, 1306, 1316, 1319, 1326, 1334, 1336, 1346, 1352, 1363, 1368, 1387, 1393, 1397, 1410, 1412, 1416, 1458, 1478, 1486, 1494, 1495, 1502, 1504, 1506, 1508, 1512, 1516, 1537, 1662, 1688, 3011, 3012, 3015, 3016, 3023, 3026, 3028, 3035, 3040, 3055, 3059, 3072, 3075, 3079, 3084, 3099, 3102, 3104, 3104, 3116, 3118, 3127, 3134, 3144, 3230, 3471, 3553
Zero-point energy: 1047 kJ/mol
Entropy at 298.15 K (vibrations below 60 cm^-1 counted as 60): 526.0 J/(mol K)
Rotational constants (GHz): 0.673, 0.421, 0.382